Calculated reaction enthalpies from bond strengths (isolated molecules, 298.15 K, bond dissociation enthalpies in kcal/mol, ±0.5 kcal/mol):

CP(C)CCC([SiH3])Cl + Cl → [SiH3]C(Cl)Cl + CCP(C)C
Broken: C-C in CP(C)CCC([SiH3])Cl 82.5, Cl-H in Cl 103.0
Formed: C-Cl in [SiH3]C(Cl)Cl 74.5, C-H in CCP(C)C 99.7
ΔH = 185.5 - 174.2 = 11.3 kcal/mol